Conformers, computed (isolated molecules, atoms numbered as in the SMILES, hydrogens last, ±0.4 kJ/mol)

**N[SiH2]CC(=O)O**

| conformer | shape | relative energy (kJ/mol) |
| --- | --- | --- |
| 1 | H7-N1-Si2-C3 -175°; N1-Si2-C3-C4 -63°; Si2-C3-C4-O5 70°; C3-C4-O6-H13 177° | 0.00 |
| 2 | H7-N1-Si2-C3 -70°; N1-Si2-C3-C4 169°; Si2-C3-C4-O5 84°; C3-C4-O6-H13 177° | 6.10 |
| 3 | H7-N1-Si2-C3 77°; N1-Si2-C3-C4 180°; Si2-C3-C4-O5 0°; C3-C4-O6-H13 180° | 12.14 |

**C=C(C)C[C@@H](C)OC(=O)CCC(C)=O**

| conformer | shape | relative energy (kJ/mol) |
| --- | --- | --- |
| 1 | C1-C2-C4-C5 126°; C2-C4-C5-C6 -178°; C4-C5-O7-C8 154°; C5-O7-C8-O9 4°; O7-C8-C10-C11 30° | 0.00 |
| 2 | C1-C2-C4-C5 113°; C2-C4-C5-C6 -51°; C4-C5-O7-C8 79°; C5-O7-C8-O9 3°; O7-C8-C10-C11 162° | 0.81 |
| 3 | C1-C2-C4-C5 124°; C2-C4-C5-C6 -179°; C4-C5-O7-C8 151°; C5-O7-C8-O9 -2°; O7-C8-C10-C11 -162° | 2.05 |
| 4 | C1-C2-C4-C5 109°; C2-C4-C5-C6 180°; C4-C5-O7-C8 106°; C5-O7-C8-O9 0°; O7-C8-C10-C11 -13° | 4.77 |
| 5 | C1-C2-C4-C5 112°; C2-C4-C5-C6 -50°; C4-C5-O7-C8 152°; C5-O7-C8-O9 0°; O7-C8-C10-C11 165° | 5.84 |

**C=C[C@@H](N/C=C/N(C)C)c1ccc(C#N)cc1**

| conformer | shape | relative energy (kJ/mol) |
| --- | --- | --- |
| 1 | C1-C2-C3-N4 121°; C2-C3-N4-C5 -166°; C3-N4-C5-C6 -9°; C5-C6-N7-C8 136°; C2-C3-C10-C11 84° | 0.00 |
| 2 | C1-C2-C3-N4 120°; C2-C3-N4-C5 -173°; C3-N4-C5-C6 126°; C5-C6-N7-C8 -135°; C2-C3-C10-C11 93° | 4.32 |
| 3 | C1-C2-C3-N4 138°; C2-C3-N4-C5 -75°; C3-N4-C5-C6 6°; C5-C6-N7-C8 -3°; C2-C3-C10-C11 -76° | 8.09 |
| 4 | C1-C2-C3-N4 121°; C2-C3-N4-C5 62°; C3-N4-C5-C6 15°; C5-C6-N7-C8 -5°; C2-C3-C10-C11 -157° | 11.31 |

**C=C[C@@H](N/C=C\N(C)C)c1ccc(C#N)cc1**

| conformer | shape | relative energy (kJ/mol) |
| --- | --- | --- |
| 1 | C1-C2-C3-N4 124°; C2-C3-N4-C5 -64°; C3-N4-C5-C6 -148°; C5-C6-N7-C8 152°; C2-C3-C10-C11 95° | 0.00 |
| 2 | C1-C2-C3-N4 -10°; C2-C3-N4-C5 -175°; C3-N4-C5-C6 148°; C5-C6-N7-C8 82°; C2-C3-C10-C11 -76° | 0.73 |
| 3 | C1-C2-C3-N4 -10°; C2-C3-N4-C5 -75°; C3-N4-C5-C6 -151°; C5-C6-N7-C8 154°; C2-C3-C10-C11 113° | 2.22 |
| 4 | C1-C2-C3-N4 -123°; C2-C3-N4-C5 -162°; C3-N4-C5-C6 151°; C5-C6-N7-C8 82°; C2-C3-C10-C11 -88° | 2.61 |
| 5 | C1-C2-C3-N4 0°; C2-C3-N4-C5 71°; C3-N4-C5-C6 -149°; C5-C6-N7-C8 150°; C2-C3-C10-C11 -16° | 3.66 |

**c1cc(CC[C@@]23CCCC[C@H]2OCNC3)c2cnccc2c1**

| conformer | shape | relative energy (kJ/mol) |
| --- | --- | --- |
| 1 | C2-C3-C4-C5 118°; C3-C4-C5-C6 -81°; C4-C5-C6-C7 -154°; C5 on C6 axial; C15 on C6 equatorial; O12 on C11 equatorial; C5 on C6 axial; C7 on C6 equatorial; C10 on C11 equatorial | 0.00 |
| 2 | C2-C3-C4-C5 100°; C3-C4-C5-C6 176°; C4-C5-C6-C7 54° | 10.61 |
| 3 | C2-C3-C4-C5 -5°; C3-C4-C5-C6 -173°; C4-C5-C6-C7 73° | 10.99 |
| 4 | C2-C3-C4-C5 5°; C3-C4-C5-C6 173°; C4-C5-C6-C7 53° | 15.42 |
| 5 | C2-C3-C4-C5 94°; C3-C4-C5-C6 176°; C4-C5-C6-C7 170° | 17.14 |

**C#CCC(=O)CC(=O)C(C)C**

| conformer | shape | relative energy (kJ/mol) |
| --- | --- | --- |
| 1 | C2-C3-C4-O5 -147°; C3-C4-C6-C7 59°; C4-C6-C7-O8 11°; C6-C7-C9-C10 84° | 0.00 |
| 2 | C2-C3-C4-O5 121°; C3-C4-C6-C7 -79°; C4-C6-C7-O8 62°; C6-C7-C9-C10 69° | 1.49 |
| 3 | C2-C3-C4-O5 -132°; C3-C4-C6-C7 75°; C4-C6-C7-O8 -24°; C6-C7-C9-C10 -179° | 2.89 |
| 4 | C2-C3-C4-O5 -148°; C3-C4-C6-C7 59°; C4-C6-C7-O8 12°; C6-C7-C9-C10 79° | 3.02 |
| 5 | C2-C3-C4-O5 141°; C3-C4-C6-C7 -71°; C4-C6-C7-O8 14°; C6-C7-C9-C10 -44° | 5.00 |